**Computed reaction enthalpies from bond strengths (isolated molecules, 298.15 K, bond dissociation enthalpies in kcal/mol, machine-learned potential, ±0.5 kcal/mol)**

N#Cc1cccc(F)c1 + C -> CF + N#Cc1ccccc1: ΔH 7.0 kcal/mol
  broken: F-C in N#Cc1cccc(F)c1 126.0, C-H in C 104.7
  formed: F-C in CF 110.3, C-H in N#Cc1ccccc1 113.4

CCC=CC1CC1 + Cl -> ClCCC=CC1CC1 + [H][H]: ΔH 16.0 kcal/mol
  broken: C-H in CCC=CC1CC1 101.6, Cl-H in Cl 103.0
  formed: C-Cl in ClCCC=CC1CC1 84.5, H-H in [H][H] 104.1

COCC(N)CC#N + CCl -> CCC#N + COCC(N)Cl: ΔH -4.1 kcal/mol
  broken: C-C in COCC(N)CC#N 77.5, C-Cl in CCl 83.6
  formed: C-C in CCC#N 83.7, C-Cl in COCC(N)Cl 81.5

NCCOC(=O)NCN + F -> NCNC(=O)OCF + CN: ΔH 10.5 kcal/mol
  broken: C-C in NCCOC(=O)NCN 82.5, F-H in F 136.3
  formed: C-F in NCNC(=O)OCF 115.6, C-H in CN 92.7